Isomers of C9H12O3S2, computed (isolated molecules, 298.15 K, ±3 kJ/mol):

isomer	enthalpy above the lowest of these (kJ/mol)
CSc1cc(CO)cc(S(C)(=O)=O)c1	0
CS(=O)(=O)C[C@H](CC=O)c1cccs1	13
CSCOc1cccc(S(C)(=O)=O)c1	25
CS(=O)(=O)C[C@H]1CCSc2occc21	31
CSc1cccc(OCS(C)(=O)=O)c1	31
COc1c(SC)cccc1S(C)(=O)=O	35